Geometry and vibrations (calculated, isolated molecules, Å, at the energy minimum)

Nc1ccnc(C(=O)C[C@@H]2N[C@@H](S(N)(=O)=O)[C@@H](OC(F)(F)F)O2)c1, C11H13F3N4O5S

37
C11H13F3N4O5S
H -1.06 0.28 1.77
C 0.97 0.12 1.18
H -0.68 -1.25 1.01
O -5.05 0.92 -1.97
C -2.67 -0.04 -1.90
C 3.01 -0.47 2.47
O -0.45 -0.42 -1.44
F -0.34 0.32 -5.10
H -1.17 -0.93 -3.26
F 1.18 0.63 -3.63
C -0.50 -0.17 0.95
C 1.64 -0.64 2.28
H 3.27 -2.58 5.09
S -3.83 1.10 -2.68
C 1.48 -2.10 4.01
H 5.34 -1.35 4.60
O -0.93 1.12 -3.11
H -2.43 2.82 -2.78
O 1.57 0.94 0.53
C 0.02 1.09 -4.07
C 3.64 -1.17 3.49
H 5.46 -0.28 3.30
N -2.43 0.30 -0.51
N -3.33 2.61 -2.36
F 0.18 2.32 -4.51
C 2.84 -2.01 4.28
C -0.99 0.38 -0.36
N 5.00 -1.09 3.69
H 3.55 0.20 1.81
N 0.87 -1.44 3.02
H -0.65 1.40 -0.51
C -1.26 -0.14 -2.52
H 0.86 -2.74 4.61
H -2.82 -0.41 0.09
O -3.73 0.89 -4.09
H -3.37 2.82 -1.37
H -3.17 -1.00 -2.01

Vibrational wavenumbers, cm⁻¹: 14, 18, 24, 27, 42, 65, 78, 99, 105, 142, 148, 156, 194, 214, 223, 224, 231, 285, 325, 356, 359, 373, 397, 410, 436, 440, 453, 469, 471, 501, 521, 531, 545, 560, 578, 598, 640, 648, 671, 675, 691, 736, 746, 746, 797, 824, 836, 850, 858, 902, 907, 916, 936, 986, 987, 1008, 1023, 1044, 1063, 1091, 1092, 1104, 1120, 1127, 1137, 1167, 1194, 1206, 1224, 1236, 1265, 1294, 1296, 1302, 1309, 1326, 1341, 1348, 1367, 1387, 1410, 1426, 1438, 1441, 1483, 1492, 1519, 1598, 1617, 1647, 1674, 1758, 3057, 3081, 3082, 3116, 3158, 3176, 3195, 3200, 3533, 3552, 3593, 3648, 3706
Zero-point energy: 703.6 kJ/mol
Entropy at 298.15 K (vibrations below 60 cm^-1 counted as 60): 652.9 J/(mol K)
Rotational constants (GHz): 0.421, 0.100, 0.085

Nc1ccnc(C(=O)C[C@@H]2N[C@H](S(N)(=O)=O)[C@@H](OC(F)(F)F)O2)c1, C11H13F3N4O5S

37
C11H13F3N4O5S
C -0.06 -0.10 1.95
O -2.14 3.36 0.29
F -1.87 4.58 2.14
C 1.64 -3.47 -1.49
H 0.91 -5.95 -1.80
H -1.40 2.16 -1.72
O -0.43 2.18 1.35
H -0.24 0.07 3.01
C -0.78 2.91 0.23
H -0.11 3.76 0.13
N 1.18 -1.50 -0.19
H 2.43 -1.50 -1.83
O -1.22 -2.15 2.32
C 0.80 -4.24 -0.69
C -2.32 4.55 0.89
H 2.12 2.09 0.17
H 1.84 0.46 -0.27
H -1.97 0.83 1.57
O 1.21 3.24 -2.07
N -1.00 0.64 -0.27
F -3.62 4.80 0.90
H -0.15 -6.04 -0.48
S 0.92 1.89 -1.70
H -0.36 -0.08 -0.58
H 0.97 0.11 1.71
H 2.18 -3.91 -2.32
O 0.86 0.83 -2.66
C 0.14 -3.60 0.36
H -0.55 -4.12 1.01
C -0.71 1.90 -0.92
C 0.36 -2.25 0.56
C -0.96 0.85 1.17
N 0.65 -5.59 -0.90
N 1.99 1.42 -0.58
C -0.38 -1.56 1.67
F -1.71 5.54 0.24
C 1.79 -2.12 -1.21

Vibrational wavenumbers, cm⁻¹: 18, 23, 31, 41, 65, 78, 89, 102, 120, 139, 164, 184, 197, 223, 234, 240, 246, 286, 321, 357, 388, 400, 406, 415, 424, 431, 449, 459, 488, 503, 511, 546, 551, 566, 575, 626, 629, 670, 690, 708, 714, 731, 745, 762, 788, 795, 850, 863, 892, 904, 908, 924, 937, 990, 1011, 1016, 1018, 1028, 1050, 1087, 1097, 1116, 1128, 1139, 1142, 1177, 1190, 1210, 1213, 1257, 1267, 1287, 1296, 1305, 1313, 1318, 1331, 1343, 1374, 1385, 1404, 1415, 1437, 1479, 1488, 1502, 1526, 1610, 1620, 1649, 1675, 1753, 3057, 3091, 3094, 3136, 3156, 3183, 3200, 3203, 3365, 3510, 3598, 3608, 3714
Zero-point energy: 705.6 kJ/mol
Entropy at 298.15 K (vibrations below 60 cm^-1 counted as 60): 640.8 J/(mol K)
Rotational constants (GHz): 0.432, 0.125, 0.105